A distorted molecule, computed positions (Å), displacements from the relaxed shape (Å), forces (eV/Å, ±0.009) and work on the way back, half of force times distance (eV). Atoms in the order of the SMILES, hydrogens last

# O=C(O)CCP(=O)(O)O

atom,x (Å),y (Å),z (Å),dx (Å),dy (Å),dz (Å),Fx (eV/Å),Fy (eV/Å),Fz (eV/Å),work (eV)
O1,0.32,-1.32,1.27,-0.06,-0.03,-0.13,3.69,1.35,-0.82,0.08
C2,1.30,-0.69,0.76,0.03,0.02,-0.06,-3.23,-1.83,1.57,0.11
O3,2.53,-0.66,1.29,0.02,0.00,-0.02,-1.26,-1.89,3.39,0.05
C4,1.08,0.12,-0.47,-0.08,0.10,0.02,2.08,-13.23,-5.01,0.79
C5,-0.14,-0.22,-1.28,0.03,-0.06,-0.07,-1.27,3.36,3.48,0.24
P6,-1.66,0.46,-0.41,-0.01,-0.06,0.01,1.59,0.66,1.32,0.02
O7,-2.65,0.95,-1.35,0.05,-0.02,-0.03,-0.77,-0.26,0.28,0.02
O8,-2.08,-0.66,0.74,0.06,-0.09,0.14,-9.79,5.74,-5.92,0.97
O9,-0.96,1.79,0.46,0.04,0.10,0.00,0.22,-3.81,-1.24,0.19
H10,2.43,-1.17,2.26,-0.06,-0.04,0.10,0.31,1.88,-3.83,0.24
H11,2.01,-0.31,-1.24,0.03,0.02,-0.13,-2.03,1.54,2.15,0.15
H12,1.29,0.96,-0.22,-0.06,-0.11,0.05,2.05,11.07,2.33,0.61
H13,-0.31,-1.20,-1.46,0.06,0.01,-0.04,-0.08,-2.97,-0.39,0.01
H14,-0.06,0.31,-2.17,0.05,-0.05,0.00,-0.24,0.91,-1.65,0.03
H15,-1.34,-0.90,1.00,0.04,0.07,-0.07,10.09,-4.10,4.25,0.09
H16,-1.67,2.39,0.44,-0.04,-0.01,-0.16,-1.37,1.58,0.10,-0.01

Sum of the work: 3.59 eV. Energy above the relaxed shape: 3.55 eV